Calculated electron affinities of radicals (isolated molecules, 298.15 K, from a machine-learned potential, ±0.5 kcal/mol)

radical: anion, electron affinity (kcal/mol)
C[N]C1CC(O)C1: C[N-]C1CC(O)C1, 29.3
C#CCC[C](O)C#N: C#CCC[C-](O)C#N, 29.6
CC(=O)NC[C](O)C#N: CC(=O)NC[C-](O)C#N, 30.5
CNC1CC([O])C1: CNC1CC([O-])C1, 47.1
[NH]C(O)C=CC=O: [NH-]C(O)C=CC=O, 49.5
[O]CCCCC(=O)OO: O=C(CCCC[O-])OO, 55.1
[CH2]C(=O)NCC(O)C#N: [CH2-]C(=O)NCC(O)C#N, 56.4
[O]OC(=O)CCCCO: O=C(CCCCO)O[O-], 59.1
[S]C1CCCC1Br: [S-]C1CCCC1Br, 59.2
O=C([CH]CCCO)OO: O=C([CH-]CCCO)OO, 60.0
NC([O])C=CC=O: NC([O-])C=CC=O, 64.5
C#CCCC([O])C#N: C#CCCC([O-])C#N, 70.4
CC(=O)NCC([O])C#N: CC(=O)NCC([O-])C#N, 77.5
[C]#CCCC(O)C#N: [C-]#CCCC(O)C#N, 83.8
CC(=O)[N]CC(O)C#N: CC(=O)[N-]CC(O)C#N, 84.2